Bond dissociation enthalpies of NC(=O)c1cnc(Br)cn1 (calculated, isolated molecules, 298.15 K, machine-learned potential, ±2 kJ/mol):

bond	radicals formed	bond dissociation enthalpy (kJ/mol)
C-Br	NC(=O)c1cn[c]cn1 + bromine atom, [Br]	323
C-C	N[C]=O + Brc1cn[c]cn1	418
C-N	amino radical, [NH2] + O=[C]c1cnc(Br)cn1	440
C-H	NC(=O)c1cnc(Br)[c]n1 + hydrogen atom, [H]	458
C-H	NC(=O)c1[c]nc(Br)cn1 + hydrogen atom, [H]	464
N-H	[NH]C(=O)c1cnc(Br)cn1 + hydrogen atom, [H]	490